## Heats of reaction, computed (isolated molecules, 298.15 K, ±0.03 eV)

| reaction | ΔH (eV) | ΔG (eV) | log10 K |
| --- | --- | --- | --- |
| CC(C)(C)CC(=O)N=[N+]=[N-] + C#C -> CC(C)(C)CC(=O)n1ccnn1 | -2.625 | -2.063 | 34.9 |
| CC(C)(C)CC(=O)N=[N+]=[N-] -> CC(C)(C)CN=C=O + N#N | -2.396 | -2.880 | 48.7 |
| CC(=O)Nc1csc([N+](=O)[O-])n1 + ClCl -> CC(=O)Nc1nc([N+](=O)[O-])sc1Cl + Cl | -0.828 | -0.791 | 13.4 |
| CC(=O)Nc1csc([N+](=O)[O-])n1 + C -> CC + O=CNc1csc([N+](=O)[O-])n1 | 0.409 | 0.403 | -6.8 |
| FC(F)(F)COc1cccc(-c2ccccc2)c1 + O[N+](=O)[O-] -> O=[N+]([O-])c1ccc(-c2ccccc2)cc1OCC(F)(F)F + O | -1.071 | -0.990 | 16.7 |
| FC(F)(F)COc1cccc(-c2ccccc2)c1 + O[N+](=O)[O-] -> O=[N+]([O-])c1cc(OCC(F)(F)F)cc(-c2ccccc2)c1 + O | -1.304 | -1.236 | 20.9 |
| SC1COC2OCCC12 + ClCl -> SC1COC2(Cl)OCCC12 + Cl | -1.435 | -1.399 | 23.6 |
| SC1COC2OCCC12 + ClCl -> SC1C(Cl)OC2OCCC21 + Cl | -1.484 | -1.442 | 24.4 |
| CC(C)CNC(=O)OCBr + O -> CC(C)CN + O=C(O)OCBr | 0.484 | 0.424 | -7.2 |
| CC(C)CNC(=O)OCBr + O -> CC(C)CNC(=O)O + OCBr | 0.044 | -0.034 | 0.6 |
| CP(C)c1ncccc1F + ClCl -> CP(CCl)c1ncccc1F + Cl | -1.172 | -1.135 | 19.2 |
| CP(C)c1ncccc1F + O[N+](=O)[O-] -> CP(C)c1ncc([N+](=O)[O-])cc1F + O | -1.192 | -1.136 | 19.2 |
| CN(C)CSC[N+](=O)[O-] + 3 [H][H] -> CN(C)CSCN + 2 O | -4.606 | -4.455 | 75.3 |
| CN(C)CSC[N+](=O)[O-] + ClCl -> CN(C)C(Cl)SC[N+](=O)[O-] + Cl | -1.358 | -1.325 | 22.4 |
| NS(=O)(=O)c1ccc2nsnc2c1 + ClCl -> NS(=O)(=O)c1cc(Cl)c2nsnc2c1 + Cl | -1.162 | -1.138 | 19.2 |
| NS(=O)(=O)c1ccc2nsnc2c1 + O[N+](=O)[O-] -> NS(=O)(=O)c1ccc2nsnc2c1[N+](=O)[O-] + O | -0.838 | -0.756 | 12.8 |